Vibrations (computed, isolated molecules, harmonic)

**CS(=O)(=O)[C@@H]1CCCN(CCO)[C@H]1C(F)F, C9H17F2NO3S**

Frequencies (harmonic, cm-1): 37, 55, 60, 75, 103, 148, 155, 166, 198, 207, 225, 244, 269, 299, 304, 332, 346, 368, 424, 454, 487, 507, 516, 578, 582, 596, 616, 713, 768, 790, 805, 857, 888, 899, 911, 950, 971, 977, 990, 1030, 1075, 1093, 1103, 1111, 1121, 1152, 1168, 1170, 1194, 1199, 1225, 1241, 1249, 1283, 1310, 1332, 1338, 1347, 1356, 1362, 1365, 1372, 1388, 1400, 1407, 1414, 1427, 1440, 1446, 1459, 1475, 1492, 1500, 1509, 1526, 1543, 2946, 2977, 2981, 3056, 3059, 3066, 3068, 3070, 3077, 3081, 3085, 3103, 3108, 3121, 3162, 3172, 3689
Zero-point energy: 719.6 kJ/mol
Entropy at 298.15 K (vibrations below 60 cm^-1 counted as 60): 535.5 J/(mol K)
Rotational constants (GHz): 0.554, 0.453, 0.388

**CC(=O)OCC(=O)[C@@H](O)N(C)C, C7H13NO4**

Frequencies (harmonic, cm-1): 47, 56, 64, 85, 109, 117, 153, 235, 240, 246, 279, 304, 320, 370, 390, 402, 453, 473, 531, 600, 627, 655, 772, 832, 872, 909, 1004, 1017, 1051, 1073, 1077, 1090, 1121, 1124, 1166, 1198, 1216, 1268, 1274, 1302, 1321, 1384, 1399, 1414, 1446, 1450, 1459, 1480, 1481, 1488, 1492, 1507, 1516, 1532, 1788, 1810, 3001, 3006, 3009, 3068, 3085, 3086, 3090, 3124, 3126, 3141, 3145, 3184, 3721
Zero-point energy: 543.6 kJ/mol
Entropy at 298.15 K (vibrations below 60 cm^-1 counted as 60): 485.7 J/(mol K)
Rotational constants (GHz): 1.930, 0.520, 0.485

**NCN(C(=O)[C@@H]1C[C@@H]1O)c1cnns1, C7H10N4O2S**

Frequencies (harmonic, cm-1): 52, 62, 84, 125, 127, 138, 154, 245, 262, 290, 331, 336, 366, 419, 433, 457, 520, 575, 595, 610, 653, 679, 730, 775, 800, 828, 833, 855, 879, 890, 945, 968, 1045, 1070, 1079, 1107, 1136, 1146, 1152, 1178, 1215, 1235, 1257, 1289, 1305, 1336, 1375, 1406, 1410, 1416, 1453, 1495, 1512, 1532, 1690, 1719, 3102, 3148, 3154, 3171, 3181, 3242, 3253, 3507, 3596, 3838
Zero-point energy: 483.1 kJ/mol
Entropy at 298.15 K (vibrations below 60 cm^-1 counted as 60): 477.6 J/(mol K)
Rotational constants (GHz): 1.246, 0.431, 0.358

**CSc1cc(C(F)(F)F)cc(-c2ccccc2)n1, C13H10F3NS**

Frequencies (harmonic, cm-1): 6, 36, 57, 70, 80, 120, 132, 161, 192, 205, 247, 265, 278, 328, 344, 400, 410, 449, 458, 519, 529, 606, 623, 629, 646, 674, 705, 709, 746, 748, 787, 845, 854, 859, 888, 893, 941, 983, 989, 992, 1000, 1009, 1018, 1048, 1100, 1105, 1123, 1174, 1179, 1189, 1201, 1213, 1279, 1289, 1319, 1352, 1356, 1378, 1435, 1439, 1464, 1482, 1492, 1536, 1606, 1630, 1649, 1655, 3060, 3157, 3164, 3182, 3188, 3198, 3208, 3214, 3214, 3226
Zero-point energy: 531.9 kJ/mol
Entropy at 298.15 K (vibrations below 60 cm^-1 counted as 60): 537.8 J/(mol K)
Rotational constants (GHz): 0.441, 0.264, 0.172